Proton affinities, calculated (gas phase, 298.15 K, machine-learned potential, ±0.6 kcal/mol):

[N-]=[N+]=NC(=O)Cc1ccc(F)cc1:

ion formed	atom	proton affinity (kcal/mol)
[N-]=[N+]=NC(=[OH+])Cc1ccc(F)cc1	O	199.1

CC(=O)OCC=Cc1cccc(C=O)c1:

ion formed	atom	proton affinity (kcal/mol)
CC(=O)OCC=Cc1cccc(C=[OH+])c1	O	213.0
CC(=[OH+])OCC=Cc1cccc(C=O)c1	O	201.8
CC(=O)[OH+]CC=Cc1cccc(C=O)c1	O	187.7

COc1ccc(C=COP(=O)(O)O)cc1:

ion formed	atom	proton affinity (kcal/mol)
COc1ccc(C=COP(O)(O)=[OH+])cc1	O	211.3
C[OH+]c1ccc(C=COP(=O)(O)O)cc1	O	189.2
COc1ccc(C=COP(=O)(O)[OH2+])cc1	O	183.1
COc1ccc(C=C[OH+]P(=O)(O)O)cc1	O	182.2

CC(=O)NCC(N)C=O:

ion formed	atom	proton affinity (kcal/mol)
CC(=O)NCC([NH3+])C=O	N	227.8

CSC(C)C#N:

ion formed	atom	proton affinity (kcal/mol)
CSC(C)C#[NH+]	N	190.7
C[SH+]C(C)C#N	S	188.6

COc1ccc(C2=CC2C)cc1:

ion formed	atom	proton affinity (kcal/mol)
C[OH+]c1ccc(C2=CC2C)cc1	O	187.2